# Reaction thermochemistry (computed, isolated molecules, 298.15 K, machine-learned potential, ±0.03 eV)

reaction: type | reaction enthalpy (eV)
O=C(OCc1ccncc1)OCc1cccs1 + C = COC(=O)OCc1ccncc1 + Cc1cccs1: exchange of groups with methane | 0.170
O=C(OCc1ccncc1)OCc1cccs1 + ClCl = O=C(OCc1cccs1)OCc1ccncc1Cl + Cl: chlorination of the aromatic ring | -1.240
O=CCOC(=O)OCC1CC1 + O = O=C(O)OCC1CC1 + O=CCO: hydrolysis of the C(=O)-O bond | 0.018
O=CCOC(=O)OCC1CC1 + CN = CN=CCOC(=O)OCC1CC1 + O: imine formation with methylamine | -0.231
O=CCOC(=O)OCC1CO1 + OO = O=C(O)COC(=O)OCC1CO1 + O: oxidation of the C(=O)-H group with hydrogen peroxide | -3.828
O=CCOC(=O)OCC1CO1 + CO = COC(O)COC(=O)OCC1CO1: addition of methanol to the carbonyl group | -0.593
C#CCCOC=O + OO = C#CCCOC(=O)O + O: oxidation of the C(=O)-H group with hydrogen peroxide | -3.528
C#CCCOC=O + O = C#CCCO + O=CO: hydrolysis of the C(=O)-O bond | 0.127
CC(=O)COC=O + CO = COC(C)(O)COC=O: addition of methanol to the carbonyl group | -0.491
CC(=O)COC=O + [H][H] = CC(O)COC=O: hydrogenation of the C=O bond | -0.728
CC(=O)NCOC=O + O = CC(=O)NCO + O=CO: hydrolysis of the C(=O)-O bond | 0.097
CC(=O)NCOC=O + ClCl = O=COCNC(=O)CCl + Cl: chlorination of a saturated carbon | -1.130